Heats of reaction, computed (gas phase, 298.15 K, from a machine-learned potential, ±0.8 kcal/mol):

reaction: reaction enthalpy (kcal/mol)
- Nc1ccc2cccc(F)c2c1 + chlorine, ClCl = Nc1ccc2cccc(F)c2c1Cl + hydrogen chloride, Cl: -25.5
- Nc1ccc2cccc(F)c2c1 + nitric acid, O[N+](=O)[O-] = Nc1cc([N+](=O)[O-])c2cccc(F)c2c1 + water, O: -26.4
- Nc1ccc2cccc(F)c2c1 + chlorine, ClCl = Nc1cc(Cl)c2cccc(F)c2c1 + hydrogen chloride, Cl: -29.0
- Nc1ccc2cccc(F)c2c1 + nitric acid, O[N+](=O)[O-] = Nc1ccc2cccc(F)c2c1[N+](=O)[O-] + water, O: -24.3
- Nc1ccc2cccc(N)c2c1 + nitric acid, O[N+](=O)[O-] = Nc1ccc2ccc([N+](=O)[O-])c(N)c2c1 + water, O: -33.3
- Nc1ccc2cccc(N)c2c1 + chlorine, ClCl = Nc1ccc2cccc(N)c2c1Cl + hydrogen chloride, Cl: -25.5
- Nc1ccc2cccc(N)c2c1 + nitric acid, O[N+](=O)[O-] = Nc1ccc2cc([N+](=O)[O-])cc(N)c2c1 + water, O: -32.6
- Nc1ccc2cccc(N)c2c1 + chlorine, ClCl = Nc1ccc2c(Cl)ccc(N)c2c1 + hydrogen chloride, Cl: -29.5
- Nc1ccc2cccc([N+](=O)[O-])c2c1 + chlorine, ClCl = Nc1cc(Cl)c2cccc([N+](=O)[O-])c2c1 + hydrogen chloride, Cl: -28.4
- Nc1ccc2cccc([N+](=O)[O-])c2c1 + nitric acid, O[N+](=O)[O-] = Nc1ccc2cccc([N+](=O)[O-])c2c1[N+](=O)[O-] + water, O: -24.1
- Nc1ccc2cccc([N+](=O)[O-])c2c1 + nitric acid, O[N+](=O)[O-] = Nc1cc([N+](=O)[O-])c2cccc([N+](=O)[O-])c2c1 + water, O: -25.2
- Nc1ccc2cccc([N+](=O)[O-])c2c1 + 3 hydrogen, [H][H] = Nc1ccc2cccc(N)c2c1 + 2 water, O: -110.9
- Nc1cccc2ccc(-c3ccccc3)cc12 + chlorine, ClCl = Nc1cc(Cl)cc2ccc(-c3ccccc3)cc12 + hydrogen chloride, Cl: -29.8
- Nc1cccc2ccc(-c3ccccc3)cc12 + chlorine, ClCl = Nc1cccc2ccc(-c3cccc(Cl)c3)cc12 + hydrogen chloride, Cl: -29.5
- Nc1cccc2ccc(-c3ccccc3)cc12 + nitric acid, O[N+](=O)[O-] = Nc1cccc2c([N+](=O)[O-])cc(-c3ccccc3)cc12 + water, O: -26.8
- Nc1cccc2ccc(-c3ccccc3)cc12 + nitric acid, O[N+](=O)[O-] = Nc1c([N+](=O)[O-])ccc2ccc(-c3ccccc3)cc12 + water, O: -33.1